# Deprotonation enthalpies of CC(=O)Nc1nccc(-c2ccccc2)n1 (computed, isolated molecules, 298.15 K, ±0.6 kcal/mol)

ion formed,atom,deprotonation enthalpy (kcal/mol)
CC(=O)[N-]c1nccc(-c2ccccc2)n1,N,349.5
[CH2-]C(=O)Nc1nccc(-c2ccccc2)n1,C,366.1